**Tautomers (calculated, gas phase, 298.15 K, machine-learned potential, ±0.02 eV)**

tautomer A: tautomer B, ΔH (A to B) (eV), ΔG (A to B) (eV)
- COC1CCC(O)=C(C)C1: COC1CCC(=O)C(C)C1, -0.422, -0.400
- COC1CC=C(O)C(C)C1: COC1CCC(=O)C(C)C1, -0.470, -0.471
- C=C(O)CC(C)C(=O)NCN(C)C: CC(=O)CC(C)C(=O)NCN(C)C, -0.492, -0.542
- CC(O)=CC(C)C(O)=NCN(C)C: CC(=O)CC(C)C(=O)NCN(C)C, -0.808, -0.880
- CC(=O)CC(C)=C(O)NCN(C)C: CC(=O)CC(C)C(=O)NCN(C)C, -1.013, -1.007
- C=C(O)CC(C)=C(O)NCN(C)C: CC(=O)CC(C)C(=O)NCN(C)C, -1.473, -1.518
- O=C(O)c1cccc(N=CC(O)O)c1: O=C(O)CNc1cccc(C(=O)O)c1, -0.956, -0.950
- O=C(O)c1cccc(NC=C(O)O)c1: O=C(O)CNc1cccc(C(=O)O)c1, -0.934, -0.939
- CN(CCN=O)C1CS1: CN(CC=NO)C1CS1, -0.730, -0.717
- CC#CCC(=O)CCO: CC#CCC(O)=CCO, 0.420, 0.433
- CC#CC=C(O)CCO: CC#CCC(O)=CCO, 0.236, 0.233
- CC(C)c1cccc(C(O)=CC(F)(F)F)c1: CC(C)c1cccc(C(=O)CC(F)(F)F)c1, -0.386, -0.390